Computed geometry (isolated molecules, Å, at the energy minimum):

**C=C(C)[C@@](O)(C#N)CO, C6H9NO2**

Rotational constants (GHz): 2.084, 1.470, 1.110

18
C=C(C)[C@@](O)(C#N)CO
C -0.3699 0.9285 1.1742
H 1.9240 1.1332 -0.6912
H 0.1702 -2.4967 0.3492
C -1.6735 -0.8799 0.2270
O -0.9984 0.9226 -1.1450
C -0.5883 0.0818 -0.0924
H 2.6088 -0.3450 -1.3758
H -0.1353 0.2781 2.0173
H 1.2895 0.5083 -2.1972
C 0.6915 -0.6244 -0.4870
H 1.8546 -2.3683 -0.3999
H 0.4618 1.6052 0.9946
H -2.1970 1.1876 1.7909
N -2.5474 -1.5641 0.5526
O -1.5022 1.7389 1.4196
C 0.9137 -1.8965 -0.1561
H -1.5906 1.5761 -0.7523
C 1.6884 0.2145 -1.2285

**OB(OC(F)(F)F)[C@@](O)(CNc1cnsc1)c1nnns1, C7H7BF3N5O3S2**

Rotational constants (GHz): 0.322, 0.169, 0.137

28
OB(OC(F)(F)F)[C@@](O)(CNc1cnsc1)c1nnns1
C -2.1516 2.1102 -1.0556
C 2.6258 0.6120 -0.0184
N 1.4624 -0.0862 -0.3565
N -3.2728 -2.7552 1.9877
H 3.6700 0.5142 -1.9765
H 0.2956 0.3760 1.2942
C -0.6123 -1.1653 0.1040
N 4.6908 1.5713 -0.5194
N -2.3862 -2.6113 0.9722
F -2.2685 3.1668 -0.2804
C 3.6709 0.8639 -0.9529
F -1.4326 2.4489 -2.1300
H 2.3664 1.1890 2.1030
C 2.9316 1.1939 1.1863
S 4.4366 1.9824 1.0498
H -1.8199 0.1776 -2.7867
S -2.0464 -0.7131 2.5524
N -3.2327 -1.8593 2.8936
C -1.6384 -1.5473 1.1335
H 1.0941 -1.2094 1.4222
B -1.2405 -0.1151 -0.9283
H 1.6471 -0.8583 -0.9830
O -0.1265 -2.3227 -0.5543
C 0.6076 -0.5075 0.7339
F -3.3660 1.7685 -1.4935
O -1.4473 -0.4825 -2.1982
H -0.8800 -2.8530 -0.8334
O -1.5775 1.1115 -0.3657

**N#Cc1cc(C2CC2)oc1F, C8H6FNO**

Rotational constants (GHz): 2.374, 0.672, 0.544

17
N#Cc1cc(C2CC2)oc1F
C 2.0318 -1.5568 -2.5012
F -0.9843 -2.0753 -2.7359
H 1.9415 -0.1023 0.0961
H 0.8685 1.6636 1.5374
C 1.0495 -0.4688 -0.3785
O -1.0883 -0.9730 -0.8031
H -1.2006 2.1878 0.2439
N 2.9060 -1.8499 -3.2019
C -0.8217 0.2547 1.2656
H -2.2146 1.9186 1.7368
C -0.2155 -0.3594 0.0852
C 0.9780 -1.1878 -1.6291
C -0.0750 1.3564 1.9614
H -0.1210 1.3782 3.0384
C -0.3419 -1.4481 -1.7925
C -1.3176 1.6791 1.1882
H -1.3948 -0.4170 1.8894

**OOC/C=C/B(O)O, C3H7BO4**

Rotational constants (GHz): 4.350, 0.902, 0.811

15
OOC/C=C/B(O)O
H -1.0557 0.4675 -0.6621
H 1.7969 -2.3310 -2.0449
C -0.1014 -0.0377 -0.5250
H -1.1104 -0.9240 -2.7924
B 0.3986 -1.0892 -1.5574
O -1.1407 1.6846 1.4931
C 0.6350 0.3192 0.5350
O 1.5849 -1.7193 -1.3371
O -0.2944 -1.4125 -2.6916
C 0.2306 1.3448 1.5514
H 0.7514 2.2868 1.3632
H 0.4801 1.0125 2.5602
O -1.8643 0.5790 2.0821
H -1.9139 -0.0349 1.3376
H 1.6034 -0.1459 0.6879